**Bond dissociation enthalpy by substituent (calculated, gas phase, 298.15 K, machine-learned potential, ±0.4 kcal/mol)**

| substituent | molecule | product | bond dissociation enthalpy (kcal/mol) |
| --- | --- | --- | --- |
| chloro | OC(Cl)c1ccccc1 | OC(Cl)c1[c]cccc1 + [H] | 113.8 |
| mercapto | OC(S)c1ccccc1 | OC(S)c1[c]cccc1 + [H] | 112.8 |
| vinyl | C=CC(O)c1ccccc1 | C=CC(O)c1[c]cccc1 + [H] | 112.7 |
| trimethylsilyl | C[Si](C)(C)C(O)c1ccccc1 | C[Si](C)(C)C(O)c1[c]cccc1 + [H] | 113.3 |
| cyclopropyl | OC(c1ccccc1)C1CC1 | OC(c1[c]cccc1)C1CC1 + [H] | 112.8 |
| phenoxy | OC(Oc1ccccc1)c1ccccc1 | OC(Oc1ccccc1)c1[c]cccc1 + [H] | 113.2 |
| dimethylamino | CN(C)C(O)c1ccccc1 | CN(C)C(O)c1[c]cccc1 + [H] | 112.0 |
| methoxycarbonyl | COC(=O)C(O)c1ccccc1 | COC(=O)C(O)c1[c]cccc1 + [H] | 113.0 |

| substituent | molecule | product | bond dissociation enthalpy (kcal/mol) |
| --- | --- | --- | --- |
| chloro | O=CCC(=O)Cl | [CH]=O + [CH2]C(=O)Cl | 75.7 |
| trifluoromethoxy | O=CCC(=O)OC(F)(F)F | [CH]=O + [CH2]C(=O)OC(F)(F)F | 76.3 |
| methoxymethyl | COCC(=O)CC=O | [CH2]C(=O)COC + [CH]=O | 76.3 |
| isopropenyl | C=C(C)C(=O)CC=O | [CH2]C(=O)C(=C)C + [CH]=O | 76.8 |
| cyano | N#CC(=O)CC=O | [CH2]C(=O)C#N + [CH]=O | 73.1 |
| phenoxy | O=CCC(=O)Oc1ccccc1 | [CH]=O + [CH2]C(=O)Oc1ccccc1 | 77.7 |
| formyl | O=CCC(=O)C=O | [CH]=O + [CH2]C(=O)C=O | 74.5 |
| methylsulfonyl | CS(=O)(=O)C(=O)CC=O | [CH2]C(=O)S(C)(=O)=O + [CH]=O | 74.4 |